# Computed heats of reaction (gas phase, 298.15 K, machine-learned potential, ±3 kJ/mol)

reaction	type	reaction enthalpy (kJ/mol)	Gibbs energy of reaction (kJ/mol)
N=CC=CN + [H][H] -> NC=CCN	hydrogenation of the C=N bond	-57	-22
N=CC=COC(F)(F)F + Cl -> N=CCC(Cl)OC(F)(F)F	addition of hydrogen chloride to the C=C bond	-39	6
N=CC=C[N+](=O)[O-] + Cl -> N=CCC(Cl)[N+](=O)[O-]	addition of hydrogen chloride to the C=C bond	-46	0
N=CC=Cc1ccco1 + O[N+](=O)[O-] -> N=CC=Cc1ccc([N+](=O)[O-])o1 + O	nitration of the aromatic ring with nitric acid	-101	-96
N=CC=Cc1cccs1 + Cl -> N=CCC(Cl)c1cccs1	addition of hydrogen chloride to the C=C bond	-25	18
NC(=O)C=CC=NF + [H][H] -> NC(=O)CCC=NF	hydrogenation of the C=C bond	-116	-77
NC=CC=NC(N)=O + C=CC=C -> NC(=O)N=CC1CC=CCC1N	Diels-Alder reaction with 1,3-butadiene	-106	-46
NCC=CC=NB(O)O + O -> NCC(O)CC=NB(O)O	addition of water to the C=C bond	-41	6
NCC=CC=NC(=O)O + CO -> COC(=O)N=CC=CCN + O	esterification with methanol	-21	-16
O=C(O)C=CC=NBr + [H][H] -> O=C(O)CCC=NBr	hydrogenation of the C=C bond	-115	-80
OB(O)N=CC=CCl + Cl -> OB(O)N=CCC(Cl)Cl	addition of hydrogen chloride to the C=C bond	-42	3